Distorted molecules, calculated positions (Å), displacements from the relaxed shape (Å), forces (kJ/mol/Å, ±0.9) and work on the way back, half of force times distance (kJ/mol). Atoms in the order of the SMILES, hydrogens last

# CC(=O)CC[C@H](O)c1ccc(C(F)(F)F)cc1

| atom | x (Å) | y (Å) | z (Å) | dx (Å) | dy (Å) | dz (Å) | Fx (kJ/mol/Å) | Fy (kJ/mol/Å) | Fz (kJ/mol/Å) | work (kJ/mol) |
| --- | --- | --- | --- | --- | --- | --- | --- | --- | --- | --- |
| C1 | 4.633 | -1.289 | -1.425 | -0.021 | 0.015 | 0.007 | 47.0 | -85.9 | -21.1 | 1.2 |
| C2 | 3.200 | -0.956 | -1.422 | 0.006 | -0.022 | -0.032 | -98.2 | -47.1 | 122.9 | 1.7 |
| O3 | 2.776 | 0.021 | -1.976 | 0.015 | -0.003 | 0.019 | -37.4 | 81.6 | -68.9 | 1.1 |
| C4 | 2.276 | -1.851 | -0.584 | -0.028 | -0.026 | -0.032 | 221.5 | 129.0 | 158.8 | 7.3 |
| C5 | 0.910 | -1.335 | -0.406 | 0.025 | -0.028 | 0.000 | -123.8 | 78.0 | 2.8 | 2.6 |
| C6 | 0.792 | -0.085 | 0.484 | -0.006 | -0.010 | -0.001 | 104.3 | -15.8 | -61.7 | 0.2 |
| O7 | 1.260 | -0.491 | 1.742 | -0.005 | -0.017 | -0.029 | 3.8 | 171.5 | 244.0 | 5.0 |
| C8 | -0.603 | 0.411 | 0.497 | 0.013 | -0.038 | -0.033 | -171.6 | -13.6 | 142.0 | 3.2 |
| C9 | -1.569 | -0.074 | 1.448 | -0.031 | -0.016 | 0.005 | 174.6 | 54.1 | -144.2 | 3.5 |
| C10 | -2.845 | 0.382 | 1.442 | 0.004 | -0.021 | -0.007 | -115.2 | 42.3 | -14.0 | 0.6 |
| C11 | -3.257 | 1.358 | 0.528 | -0.014 | -0.016 | -0.008 | 55.2 | 9.1 | 15.1 | 0.5 |
| C12 | -4.660 | 1.830 | 0.514 | 0.004 | -0.016 | 0.003 | -27.7 | 68.0 | -15.4 | 0.6 |
| F13 | -4.742 | 3.120 | 0.100 | 0.022 | -0.001 | -0.018 | -7.9 | -56.8 | 28.6 | 0.3 |
| F14 | -5.393 | 1.113 | -0.351 | 0.019 | -0.010 | -0.014 | -21.6 | 3.1 | 27.2 | 0.4 |
| F15 | -5.240 | 1.760 | 1.727 | 0.006 | 0.007 | 0.015 | 3.9 | -4.5 | -52.9 | 0.4 |
| C16 | -2.346 | 1.884 | -0.364 | -0.013 | 0.000 | 0.020 | 39.5 | -53.5 | -5.6 | 0.3 |
| C17 | -1.033 | 1.387 | -0.366 | -0.010 | -0.035 | 0.016 | 19.2 | 83.9 | -119.5 | 2.5 |
| H18 | 5.113 | -0.674 | -2.153 | -0.058 | 0.024 | 0.016 | 45.8 | 29.9 | -41.4 | 1.3 |
| H19 | 5.070 | -1.121 | -0.454 | -0.022 | 0.016 | -0.007 | 6.2 | 15.8 | 40.4 | 0.1 |
| H20 | 4.795 | -2.347 | -1.647 | 0.021 | 0.015 | 0.014 | -2.4 | 9.2 | -4.4 | 0.0 |
| H21 | 2.792 | -1.990 | 0.407 | 0.022 | -0.026 | -0.019 | -42.1 | 17.6 | -71.1 | 0.0 |
| H22 | 2.318 | -2.794 | -1.013 | 0.012 | 0.016 | 0.015 | -19.2 | -187.1 | -90.7 | 2.3 |
| H23 | 0.252 | -2.088 | 0.061 | 0.003 | -0.009 | 0.032 | 17.7 | 18.4 | -36.0 | 0.6 |
| H24 | 0.537 | -1.045 | -1.387 | 0.056 | 0.007 | -0.001 | -34.9 | -17.6 | -2.3 | 1.0 |
| H25 | 1.460 | 0.725 | 0.150 | 0.013 | 0.022 | 0.074 | -28.6 | -26.3 | -41.5 | 2.0 |
| H26 | 1.267 | 0.329 | 2.350 | -0.006 | 0.030 | 0.011 | -1.7 | -200.3 | -141.0 | 3.8 |
| H27 | -1.255 | -0.781 | 2.158 | -0.034 | 0.025 | 0.003 | 30.0 | -82.0 | 75.0 | 1.4 |
| H28 | -3.575 | 0.003 | 2.133 | -0.015 | -0.011 | -0.031 | -3.9 | -11.4 | 22.9 | 0.3 |
| H29 | -2.624 | 2.624 | -1.094 | 0.018 | -0.022 | -0.010 | -10.3 | 15.0 | 4.0 | 0.3 |
| H30 | -0.346 | 1.800 | -1.122 | -0.036 | -0.021 | -0.032 | -22.6 | -24.5 | 48.0 | 0.1 |

Sum of the work: 44.8 kJ/mol. Energy above the relaxed shape: 45.1 kJ/mol

# C=C/C=C\[C@H](C)O

| atom | x (Å) | y (Å) | z (Å) | dx (Å) | dy (Å) | dz (Å) | Fx (kJ/mol/Å) | Fy (kJ/mol/Å) | Fz (kJ/mol/Å) | work (kJ/mol) |
| --- | --- | --- | --- | --- | --- | --- | --- | --- | --- | --- |
| C1 | 1.369 | 1.243 | 2.539 | -0.094 | -0.057 | 0.029 | 393.0 | 130.4 | 277.3 | 18.2 |
| C2 | 0.952 | 0.601 | 1.508 | 0.005 | 0.002 | 0.015 | -262.6 | -132.5 | -184.7 | 2.2 |
| C3 | -0.390 | 0.880 | 0.938 | -0.060 | -0.049 | 0.059 | 138.5 | 81.1 | -7.8 | 6.4 |
| C4 | -0.904 | 0.264 | -0.137 | 0.009 | -0.027 | 0.011 | -75.6 | -1.3 | 5.1 | 0.3 |
| C5 | -0.364 | -0.957 | -0.891 | 0.025 | -0.051 | -0.012 | 11.2 | 82.7 | 132.9 | 2.8 |
| C6 | -0.179 | -0.578 | -2.351 | 0.002 | 0.039 | 0.000 | -16.0 | -244.3 | -186.7 | 4.8 |
| O7 | -1.387 | -2.016 | -0.826 | -0.048 | -0.044 | -0.014 | 182.0 | 110.0 | -167.0 | 5.6 |
| H8 | 2.394 | 1.082 | 2.991 | -0.018 | 0.046 | 0.038 | -119.4 | -28.1 | -65.8 | 0.8 |
| H9 | 0.979 | 2.134 | 2.952 | 0.036 | -0.023 | 0.033 | -112.1 | 56.6 | 18.3 | 2.4 |
| H10 | 1.482 | -0.236 | 1.115 | -0.017 | 0.012 | 0.005 | 43.1 | -34.5 | -12.6 | 0.6 |
| H11 | -0.827 | 1.824 | 1.334 | 0.019 | 0.042 | 0.027 | -6.4 | -94.4 | -31.1 | 2.5 |
| H12 | -1.862 | 0.692 | -0.466 | 0.012 | 0.047 | 0.039 | 33.1 | -52.4 | -25.3 | 1.5 |
| H13 | 0.658 | -1.239 | -0.356 | 0.101 | -0.001 | 0.087 | -201.7 | 5.0 | -137.5 | 16.2 |
| H14 | 0.604 | 0.153 | -2.539 | 0.028 | -0.001 | -0.058 | -16.3 | 23.4 | 35.6 | 1.3 |
| H15 | 0.236 | -1.564 | -2.875 | 0.098 | -0.043 | -0.009 | -109.3 | 190.8 | 72.6 | 9.8 |
| H16 | -1.168 | -0.256 | -2.876 | -0.054 | 0.017 | -0.079 | 169.7 | -61.7 | 108.7 | 9.4 |
| H17 | -1.572 | -2.087 | 0.081 | -0.023 | 0.031 | -0.032 | -51.2 | -30.6 | 168.3 | 2.6 |

Sum of the work: 87.2 kJ/mol. Energy above the relaxed shape: 90.0 kJ/mol

# ClBCC1CC1

| atom | x (Å) | y (Å) | z (Å) | dx (Å) | dy (Å) | dz (Å) | Fx (kJ/mol/Å) | Fy (kJ/mol/Å) | Fz (kJ/mol/Å) | work (kJ/mol) |
| --- | --- | --- | --- | --- | --- | --- | --- | --- | --- | --- |
| Cl1 | 0.455 | -2.858 | 0.637 | 0.002 | -0.011 | 0.013 | 6.6 | 2.5 | -32.1 | 0.2 |
| B2 | -0.017 | -2.109 | -0.875 | 0.035 | -0.070 | -0.035 | 21.4 | 306.0 | 208.5 | 14.0 |
| C3 | -0.008 | -0.471 | -1.043 | -0.018 | 0.019 | -0.057 | -130.8 | -225.0 | 435.5 | 13.4 |
| C4 | 0.471 | 0.281 | 0.187 | -0.043 | -0.028 | 0.000 | 199.1 | -133.6 | -108.3 | 2.4 |
| C5 | -0.455 | 0.691 | 1.206 | -0.011 | -0.018 | -0.062 | -275.9 | -194.7 | 370.1 | 8.2 |
| C6 | 0.097 | 1.683 | 0.417 | -0.025 | -0.066 | 0.079 | 81.1 | 577.3 | -477.8 | 38.9 |
| H7 | -0.454 | -2.731 | -1.668 | -0.013 | 0.008 | 0.049 | -73.0 | -169.2 | -186.1 | 4.8 |
| H8 | -1.010 | -0.119 | -1.212 | -0.009 | 0.041 | 0.048 | -45.3 | -0.5 | -75.0 | 1.6 |
| H9 | 0.631 | -0.314 | -1.790 | 0.030 | -0.033 | 0.098 | 209.1 | 103.5 | -339.4 | 15.2 |
| H10 | 1.469 | 0.021 | 0.537 | -0.041 | -0.031 | 0.017 | -18.6 | -8.1 | -11.0 | -0.4 |
| H11 | -0.121 | 0.748 | 2.221 | -0.022 | 0.049 | -0.069 | 0.1 | -55.4 | 49.5 | 3.1 |
| H12 | -1.500 | 0.397 | 1.113 | -0.019 | -0.035 | -0.025 | 20.5 | 21.0 | -1.8 | 0.5 |
| H13 | -0.552 | 2.164 | -0.445 | -0.013 | 0.000 | -0.034 | 121.5 | -95.9 | 176.4 | 3.8 |
| H14 | 0.873 | 2.448 | 0.748 | 0.026 | 0.006 | 0.013 | -115.7 | -128.1 | -8.2 | 1.9 |

Sum of the work: 107.6 kJ/mol. Energy above the relaxed shape: 105.5 kJ/mol